# Calculated geometry (isolated molecules, Å, at the energy minimum)

37
C14H18N4O
H -0.329 3.189 -1.346
H -0.820 0.836 1.835
H 1.566 1.160 2.841
H 2.505 2.424 1.986
H 2.310 -3.513 3.332
C 2.275 -1.278 -0.664
H -2.201 0.789 -0.180
H -1.036 -0.412 -2.282
H -1.861 -1.000 1.231
O 0.861 2.565 0.070
C -2.251 1.772 -3.394
C 0.171 -0.909 0.919
C -1.318 1.656 -2.398
H 3.123 -1.408 -1.292
N -2.504 3.095 -3.679
C 1.272 -1.097 -0.014
H -1.831 -3.316 0.509
H 0.355 0.503 -1.754
C -1.233 0.298 -0.272
C -0.979 -2.661 0.356
N 1.813 -2.737 2.919
C -0.732 0.469 -1.714
H -0.659 -2.241 2.515
N -0.996 2.948 -2.065
H 1.556 -3.361 1.009
H -1.661 4.840 -2.801
H 2.498 -2.083 2.552
C 0.860 1.651 0.870
H 2.642 0.715 1.525
C 1.962 1.490 1.882
H -0.369 -3.012 -0.475
C -0.070 -2.361 1.609
H -2.750 0.977 -3.922
N 1.008 -3.253 1.857
C -1.212 -1.130 0.359
C -1.731 3.768 -2.859
C -0.236 0.625 0.936
SMILES: C#C[C@]12[C@H](NN)C[C@@H]1[C@H](Cc1cnc[nH]1)[C@@H]2C(C)=O

37
C14H18N4O
H -1.021 4.908 2.593
H 1.658 2.786 0.002
H -0.798 3.117 -3.019
C -0.058 2.194 1.296
H 0.479 4.851 1.940
H -1.411 -0.439 -1.020
H -0.907 -5.283 -1.977
C -0.332 1.177 0.128
N 0.693 -4.341 -3.015
C 1.479 2.107 0.833
H -0.775 3.841 0.387
H -0.394 -3.592 -0.116
C 1.641 -1.755 -0.496
H 2.245 2.210 1.598
H -2.889 -1.225 2.296
H 2.670 -1.536 -0.783
N -0.278 4.286 2.309
H -2.073 0.354 2.259
C -2.408 -0.491 1.657
C -0.136 -4.534 -2.017
C 1.070 0.678 0.394
C 0.846 -0.468 -0.636
H -3.112 -0.095 0.926
O -0.765 -2.178 1.331
N -0.805 3.414 1.306
H 0.984 0.143 1.349
C -1.223 -1.111 0.968
H 1.654 -2.076 0.546
C 1.138 -2.857 -1.364
N 0.087 -3.664 -0.998
C -0.647 2.573 -2.120
C -0.688 -0.333 -0.208
C -0.463 1.938 -1.110
H 2.284 -2.919 -3.240
H -0.150 1.722 2.272
C 1.493 -3.294 -2.613
H 0.910 -0.107 -1.662
SMILES: C#C[C@]12[C@H](NN)C[C@@H]1[C@@H](Cc1cnc[nH]1)[C@H]2C(C)=O